Computed vibrations of CC(C)(C)/C=C/C=C\C=C/F, C10H15F (gas phase, harmonic)

Vibrational wavenumbers, cm⁻¹: 32, 55, 73, 115, 168, 172, 208, 235, 284, 303, 317, 325, 340, 358, 418, 452, 522, 562, 602, 736, 768, 791, 805, 871, 917, 946, 949, 962, 964, 978, 978, 1014, 1047, 1050, 1086, 1168, 1225, 1243, 1251, 1275, 1308, 1320, 1342, 1385, 1397, 1401, 1426, 1468, 1486, 1491, 1494, 1510, 1510, 1526, 1624, 1691, 1702, 3025, 3026, 3031, 3101, 3104, 3106, 3108, 3111, 3111, 3114, 3156, 3181, 3193, 3207, 3236
Zero-point energy: 140.8 kcal/mol
Entropy at 298.15 K (vibrations below 60 cm^-1 counted as 60): 464.2 J/(mol K)
Rotational constants (GHz): 3.082, 0.335, 0.324